Vibrations of Br[C@H]1CCNC1, C4H8BrN (computed, gas phase, harmonic)

Frequencies (harmonic, cm-1): 56, 166, 286, 330, 544, 698, 758, 797, 843, 909, 926, 949, 997, 1036, 1088, 1125, 1174, 1219, 1258, 1265, 1306, 1323, 1333, 1380, 1482, 1486, 1497, 1523, 3022, 3054, 3066, 3112, 3134, 3137, 3143, 3532
Zero-point energy: 316.7 kJ/mol
Entropy at 298.15 K (vibrations below 60 cm^-1 counted as 60): 338.7 J/(mol K)
Rotational constants (GHz): 4.716, 1.511, 1.425